Reaction enthalpies from bond strengths, calculated (isolated molecules, 298.15 K, bond dissociation enthalpies in kJ/mol, ±2 kJ/mol)

N=C=NCCc1ccccc1 + hydrogen, [H][H] -> CN=C=N + toluene, Cc1ccccc1; broken C-C in N=C=NCCc1ccccc1 303, H-H in hydrogen, [H][H] 435; formed C-H in CN=C=N 390, C-H in toluene, Cc1ccccc1 375; ΔH 738 - 765 = -27 kJ/mol